Conformers, computed (isolated molecules, atoms numbered as in the SMILES, hydrogens last, from a machine-learned potential, ±0.1 kcal/mol):

CCc1ccc(C(=O)OC)[nH]1:

conformer: shape | ΔE (kcal/mol)
1: C1-C2-C3-C4 -2°; C5-C6-C7-O8 -179°; C6-C7-O9-C10 -180° | 0.00
2: C1-C2-C3-C4 104°; C5-C6-C7-O8 180°; C6-C7-O9-C10 -180° | 0.03
3: C1-C2-C3-C4 -63°; C5-C6-C7-O8 180°; C6-C7-O9-C10 180° | 0.49
4: C1-C2-C3-C4 -109°; C5-C6-C7-O8 0°; C6-C7-O9-C10 179° | 1.29

O=S(=O)(NCC(F)(F)F)c1cccc(F)c1:

1: O1-S2-N4-C5 -165°; S2-N4-C5-C6 -106°; N4-C5-C6-F7 -56°; O1-S2-C10-C11 -34° | 0.00
2: O1-S2-N4-C5 48°; S2-N4-C5-C6 -159°; N4-C5-C6-F7 -57°; O1-S2-C10-C11 -22° | 0.33
3: O1-S2-N4-C5 -28°; S2-N4-C5-C6 -162°; N4-C5-C6-F7 64°; O1-S2-C10-C11 -172° | 0.84

CC(C)(C)CSSCCC(=O)O:

1: C1-C2-C5-S6 179°; C2-C5-S6-S7 91°; C5-S6-S7-C8 96°; S6-S7-C8-C9 -68°; S7-C8-C9-C10 -64° | 0.00
2: C1-C2-C5-S6 -55°; C2-C5-S6-S7 -157°; C5-S6-S7-C8 98°; S6-S7-C8-C9 -63°; S7-C8-C9-C10 -59° | 0.09
3: C1-C2-C5-S6 -61°; C2-C5-S6-S7 -93°; C5-S6-S7-C8 -86°; S6-S7-C8-C9 -66°; S7-C8-C9-C10 177° | 0.25
4: C1-C2-C5-S6 61°; C2-C5-S6-S7 -92°; C5-S6-S7-C8 -97°; S6-S7-C8-C9 66°; S7-C8-C9-C10 178° | 0.58
5: C1-C2-C5-S6 178°; C2-C5-S6-S7 177°; C5-S6-S7-C8 -85°; S6-S7-C8-C9 -66°; S7-C8-C9-C10 176° | 0.58

S[C@]12CC[C@H]1COCN2:

1: H10-S1-C2-C3 -71° | 0.00
2: H10-S1-C2-C3 152° | 1.01
3: H10-S1-C2-C3 49°; S1 on C2 axial; C3 on C2 axial; C4 on C5 axial | 1.04
4: H10-S1-C2-C3 163° | 3.88
5: H10-S1-C2-C3 63° | 4.62

S[C@]12CC[C@@H]1COCN2:

1: H10-S1-C2-C3 164° | 0.00
2: H10-S1-C2-C3 -17° | 1.89
3: H10-S1-C2-C3 -75°; S1 on C2 axial; C3 on C2 equatorial; C4 on C5 equatorial | 2.44
4: H10-S1-C2-C3 56°; S1 on C2 axial; C3 on C2 equatorial; C4 on C5 equatorial | 3.97
5: H10-S1-C2-C3 172° | 7.46

C1C[C@H]2C[C@H]3CNCC[C@H]3[C@H]2C1:

1: C4 on C5 axial; C11 on C10 equatorial | 0.00
2: differs in other angles | 5.29
3: differs in other angles | 7.21